Enthalpies of homolysis (computed, isolated molecules, 298.15 K, some bonds left out, from a machine-learned potential, ±0.4 kcal/mol)

OCc1nccs1:

| bond | radicals formed | enthalpy of homolysis (kcal/mol) |
| --- | --- | --- |
| C-O | [OH] + [CH2]c1nccs1 | 80.9 |
| C-C | [CH2]O + [c]1nccs1 | 100.5 |
| O-H | [O]Cc1nccs1 + [H] | 106.0 |
| C-H | O[CH]c1nccs1 + [H] | 79.2 |
| C-H | OCc1n[c]cs1 + [H] | 115.0 |
| C-H | OCc1nc[c]s1 + [H] | 118.8 |

Oc1csc(O)n1:

| bond | radicals formed | enthalpy of homolysis (kcal/mol) |
| --- | --- | --- |
| C-O | [OH] + Oc1n[c]cs1 | 115.1 |
| C-O | Oc1cs[c]n1 + [OH] | 113.7 |
| O-H | [O]c1csc(O)n1 + [H] | 80.2 |
| C-H | Oc1[c]sc(O)n1 + [H] | 117.7 |
| O-H | [O]c1nc(O)cs1 + [H] | 72.9 |

Oc1csc(S)n1:

| bond | radicals formed | enthalpy of homolysis (kcal/mol) |
| --- | --- | --- |
| C-O | [OH] + Sc1n[c]cs1 | 115.2 |
| C-S | Oc1cs[c]n1 + [SH] | 87.5 |
| O-H | [O]c1csc(S)n1 + [H] | 82.3 |
| C-H | Oc1[c]sc(S)n1 + [H] | 118.0 |
| S-H | Oc1csc([S])n1 + [H] | 75.7 |

Sc1csc(Br)n1:

| bond | radicals formed | enthalpy of homolysis (kcal/mol) |
| --- | --- | --- |
| C-S | [SH] + Brc1n[c]cs1 | 89.5 |
| S-H | [S]c1csc(Br)n1 + [H] | 80.2 |
| C-H | Sc1[c]sc(Br)n1 + [H] | 119.2 |